Bonds broken and formed (calculated, isolated molecules, 298.15 K, bond dissociation enthalpies in kJ/mol, from a machine-learned potential, ±2 kJ/mol):

N#CCC(F)(F)F + chlorine (ClCl) → N#CC(Cl)C(F)(F)F + hydrogen chloride (Cl); broken C-H in N#CCC(F)(F)F 408, Cl-Cl in chlorine (ClCl) 242; formed C-Cl in N#CC(Cl)C(F)(F)F 296, H-Cl in hydrogen chloride (Cl) 431; ΔH 650 - 727 = -77 kJ/mol